Computed isomers (gas phase, 298.15 K):

C8H16N2O (±0.2 kcal/mol):

isomer: enthalpy above the lowest of these (kcal/mol)
NC[C@@H]1CC[C@@H](C(N)=O)CC1: 0.0
NC[C@@H]1CC[C@H](C(N)=O)CC1: 5.1

C8H9ClF2N4O2S (±0.3 kcal/mol):

N[C@H](C=O)c1[nH]nc(C/C(=N\O)C(F)(F)S)c1Cl: 0.0
N[C@H](C=O)c1[nH]nc(C/C(=N/O)C(F)(F)S)c1Cl: 1.8

C8H12ClOP (±0.2 kcal/mol):

C=C/C=C(\CCl)C(=O)P(C)C: 0.0
C=C/C=C(/CCl)C(=O)P(C)C: 2.0

C8H5F3N2O4 (±0.7 kcal/mol):

O=C(O)N(c1ccc([N+](=O)[O-])cc1)C(F)(F)F: 0.0
NC(=O)c1ccc([N+](=O)[O-])c(OC(F)(F)F)c1: 7.3
CON(C(=O)OC(F)(F)F)c1ccoc1C#N: 14.4
O=C(O)N(c1ccc(C(F)(F)F)cc1)[N+](=O)[O-]: 16.3
FC(F)(F)Oc1cc(OCc2cnoc2)no1: 36.3